Calculated positions (Å), relaxed positions (Å), forces (eV/Å, ±0.009) and work on the way back, half of force times distance (eV), distorted molecules. Atoms in the order of the SMILES, hydrogens last

CC1=C[C@H](C)C1

{"atoms": ["C", "C", "C", "C", "C", "C", "H", "H", "H", "H", "H", "H", "H", "H", "H", "H"],
 "positions": [[-2.04, 1.38, -0.13], [-0.9, 0.43, 0.0], [-0.28, -0.14, 1.02], [0.65, -0.98, 0.2], [2.03, -0.81, 0.31], [-0.11, -0.37, -1.05], [-1.62, 2.24, -0.74], [-2.86, 0.93, -0.7], [-2.36, 1.8, 0.81], [-0.47, -0.04, 2.06], [0.46, -2.06, 0.26], [2.38, 0.33, 0.21], [2.63, -1.29, -0.48], [2.48, -1.07, 1.26], [0.6, 0.27, -1.64], [-0.66, -0.95, -1.58]],
 "relaxed_positions": [[-1.99, 1.43, -0.14], [-0.91, 0.43, 0.02], [-0.29, -0.15, 1.06], [0.62, -0.99, 0.2], [2.11, -0.72, 0.31], [-0.1, -0.33, -1.01], [-1.64, 2.3, -0.71], [-2.84, 1.01, -0.69], [-2.35, 1.78, 0.83], [-0.4, -0.04, 2.13], [0.43, -2.07, 0.27], [2.31, 0.35, 0.22], [2.67, -1.24, -0.47], [2.5, -1.04, 1.28], [0.55, 0.28, -1.64], [-0.67, -1.01, -1.65]],
 "forces": [[0.97, 0.82, -1.09], [-0.58, -0.05, -0.99], [-0.05, 0.01, 1.08], [-3.69, -1.88, -0.82], [5.64, 3.41, -0.65], [4.03, 4.91, 3.52], [-0.7, -0.64, 0.4], [0.13, 0.26, 0.29], [-0.14, -0.27, 0.05], [0.2, -0.05, 0.6], [-0.39, 0.24, 0.1], [-0.94, -1.91, 0.15], [-0.45, -0.1, 0.34], [-0.23, -0.38, 0.28], [-0.79, -0.63, 0.17], [-3.02, -3.73, -3.41]],
 "work": [[0.05], [-0.01], [0.02], [0.06], [0.38], [0.19], [-0.01], [0.01], [0.0], [0.03], [0.01], [0.01], [-0.01], [-0.01], [0.02], [0.25]]}

Sum of the work: 1.00 eV. Energy above the relaxed shape: 0.92 eV

NC(=O)[C@H]1C=CCC[C@@H]1c1cccs1

{"atoms": ["N", "C", "O", "C", "C", "C", "C", "C", "C", "C", "C", "C", "C", "S", "H", "H", "H", "H", "H", "H", "H", "H", "H", "H", "H", "H", "H"],
 "positions": [[-0.46, 1.47, 2.39], [0.59, 0.73, 1.86], [1.35, 0.07, 2.54], [0.93, 0.8, 0.32], [2.43, 0.84, 0.15], [2.86, 0.3, -0.92], [2.22, -0.58, -1.86], [0.64, -0.33, -1.72], [0.2, -0.37, -0.25], [-1.34, -0.49, -0.23], [-1.99, -1.33, 0.51], [-3.37, -1.03, 0.59], [-3.57, 0.05, -0.23], [-2.19, 0.82, -0.75], [-1.13, 1.7, 1.64], [-0.57, 1.32, 3.36], [0.42, 1.72, 0.01], [2.92, 1.5, 0.62], [3.98, 0.45, -1.07], [2.46, -0.37, -2.97], [2.31, -1.54, -1.79], [0.12, -1.34, -2.27], [0.4, 0.56, -2.29], [0.68, -1.18, 0.24], [-1.54, -2.16, 1.04], [-4.03, -1.74, 0.92], [-4.63, 0.54, -0.24]],
 "relaxed_positions": [[-0.39, 1.47, 2.35], [0.67, 0.76, 1.88], [1.4, 0.11, 2.62], [0.89, 0.83, 0.38], [2.37, 0.9, 0.08], [2.94, 0.24, -0.93], [2.19, -0.64, -1.88], [0.69, -0.45, -1.76], [0.26, -0.4, -0.29], [-1.23, -0.43, -0.13], [-1.98, -1.36, 0.53], [-3.38, -1.06, 0.52], [-3.66, 0.1, -0.14], [-2.24, 0.82, -0.76], [-1.11, 1.77, 1.71], [-0.67, 1.29, 3.3], [0.4, 1.73, 0.0], [2.97, 1.51, 0.74], [4.01, 0.33, -1.06], [2.52, -0.44, -2.9], [2.45, -1.68, -1.67], [0.15, -1.25, -2.27], [0.39, 0.49, -2.24], [0.65, -1.29, 0.22], [-1.55, -2.22, 1.01], [-4.13, -1.68, 0.99], [-4.62, 0.55, -0.3]],
 "forces": [[1.64, -0.68, -3.19], [1.33, 0.43, 0.09], [-0.43, -0.05, 0.57], [-2.49, 2.1, 3.69], [-6.83, -2.69, -1.9], [6.11, -1.28, -2.42], [-3.89, 5.65, -3.03], [0.47, -4.58, -1.85], [-0.39, 0.4, -3.21], [6.99, 1.9, 0.26], [-2.0, -3.25, 2.62], [2.24, 0.64, -2.24], [-5.48, 1.49, 1.81], [-1.05, 1.52, -1.56], [-0.3, 0.16, 1.46], [-0.99, -0.02, 0.81], [0.5, -0.01, -0.44], [3.63, 4.36, 3.88], [-1.42, -0.24, -0.04], [-0.04, 0.06, 1.66], [1.3, -5.81, 1.1], [1.12, 2.91, 1.07], [-0.52, 0.19, 0.24], [0.07, -1.64, 0.36], [0.15, 0.11, -0.16], [-1.92, -0.95, 0.99], [2.23, -0.72, -0.57]],
 "work": [[0.12], [0.06], [0.01], [0.19], [0.19], [0.29], [-0.08], [0.32], [0.05], [0.45], [0.06], [0.06], [0.37], [0.03], [0.05], [0.03], [0.0], [0.35], [-0.01], [0.05], [0.56], [0.15], [0.0], [0.09], [0.0], [0.1], [0.02]]}

Sum of the work: 3.53 eV. Energy above the relaxed shape: 3.61 eV

NCc1ncccc1-c1ccc(C(F)(F)F)cc1

{"atoms": ["N", "C", "C", "N", "C", "C", "C", "C", "C", "C", "C", "C", "C", "F", "F", "F", "C", "C", "H", "H", "H", "H", "H", "H", "H", "H", "H", "H", "H"],
 "positions": [[-2.94, 0.91, 0.69], [-2.48, 0.48, -0.44], [-1.36, 1.34, -0.88], [-2.05, 2.23, -1.58], [-1.19, 3.25, -2.34], [0.33, 3.05, -2.16], [0.87, 1.86, -1.49], [-0.08, 1.04, -0.7], [0.41, -0.15, -0.07], [1.41, -0.92, -0.69], [2.02, -2.01, 0.07], [1.65, -2.2, 1.34], [2.11, -3.41, 2.0], [2.62, -4.31, 1.38], [1.17, -4.07, 2.8], [2.94, -2.83, 2.89], [0.46, -1.37, 1.76], [0.03, -0.26, 1.21], [-3.1, 2.02, 0.71], [-3.8, 0.44, 1.1], [-2.06, -0.63, -0.27], [-3.24, 0.43, -1.16], [-1.4, 4.07, -2.7], [1.02, 3.79, -2.57], [1.91, 1.76, -1.35], [1.85, -0.76, -1.69], [2.84, -2.53, -0.33], [0.13, -1.62, 2.86], [-0.79, 0.3, 1.55]],
 "relaxed_positions": [[-2.94, 1.0, 0.84], [-2.49, 0.43, -0.43], [-1.41, 1.32, -1.01], [-1.88, 2.39, -1.66], [-1.01, 3.24, -2.21], [0.36, 3.06, -2.16], [0.85, 1.95, -1.48], [-0.04, 1.06, -0.87], [0.5, -0.09, -0.11], [1.49, -0.9, -0.67], [2.02, -1.97, 0.03], [1.56, -2.24, 1.31], [2.15, -3.37, 2.11], [2.77, -4.26, 1.34], [1.21, -4.03, 2.8], [3.04, -2.93, 3.0], [0.58, -1.44, 1.89], [0.05, -0.37, 1.18], [-3.29, 1.94, 0.66], [-3.73, 0.47, 1.19], [-2.1, -0.57, -0.25], [-3.28, 0.37, -1.19], [-1.44, 4.09, -2.72], [1.03, 3.76, -2.63], [1.91, 1.79, -1.39], [1.83, -0.7, -1.68], [2.78, -2.6, -0.42], [0.23, -1.66, 2.89], [-0.72, 0.25, 1.63]],
 "forces": [[-4.19, 5.14, 8.6], [2.9, -6.29, -3.15], [-4.68, -0.12, -1.38], [3.72, 5.79, -3.73], [5.89, -12.03, 7.76], [-3.0, -1.88, 0.34], [-3.94, 2.1, 0.82], [5.17, 1.86, -4.08], [2.3, 1.74, -3.85], [0.93, -1.49, 1.16], [-0.61, 2.95, -1.84], [-5.5, 1.46, -1.57], [-3.46, 3.44, 5.99], [3.3, -3.7, -3.79], [-0.02, 1.07, -0.57], [1.66, -0.89, 1.14], [3.16, -5.04, 6.7], [-0.87, -1.34, 0.31], [0.19, -3.34, -0.13], [1.51, 0.95, -1.0], [-0.85, 1.88, -0.49], [-0.4, -0.33, -1.7], [-3.41, 7.7, -3.71], [-0.13, -0.15, -0.14], [0.87, -0.28, -0.1], [-0.83, 0.28, 0.53], [0.63, -0.67, -0.71], [0.44, 0.39, -2.23], [-0.77, 0.81, 0.81]],
 "work": [[0.88], [0.13], [0.21], [0.93], [1.09], [-0.05], [0.14], [0.47], [0.23], [0.03], [0.1], [0.24], [0.33], [0.23], [0.02], [0.19], [0.8], [0.06], [0.12], [0.02], [0.07], [0.04], [0.18], [0.01], [0.0], [0.02], [0.04], [-0.02], [-0.01]]}

Sum of the work: 6.48 eV. Energy above the relaxed shape: 6.58 eV

CC#C/C=C/[C@H]1C[C@@H]1P(C)C

{"atoms": ["C", "C", "C", "C", "C", "C", "C", "C", "P", "C", "C", "H", "H", "H", "H", "H", "H", "H", "H", "H", "H", "H", "H", "H", "H", "H"],
 "positions": [[0.01, -1.28, 5.81], [-0.21, -0.77, 4.31], [0.06, -0.03, 3.39], [0.09, 0.59, 2.06], [0.59, 0.04, 1.1], [0.69, 0.95, -0.41], [1.8, 0.57, -1.27], [0.66, 0.28, -1.59], [-0.46, 0.98, -2.69], [-0.01, 0.1, -4.25], [-2.15, 0.36, -2.54], [0.2, -2.41, 5.68], [-1.34, -1.56, 6.09], [0.61, -0.96, 6.56], [-0.41, 1.55, 2.08], [0.9, -0.9, 1.12], [0.35, 1.99, -0.04], [2.7, -0.06, -0.82], [2.24, 1.61, -1.66], [0.52, -0.85, -1.49], [-0.65, 0.23, -5.19], [0.02, -1.29, -4.16], [1.13, 0.13, -4.33], [-2.08, -0.69, -2.31], [-2.56, 0.78, -1.43], [-2.81, 0.68, -3.41]],
 "relaxed_positions": [[-0.18, -1.42, 5.68], [-0.09, -0.7, 4.42], [-0.01, -0.1, 3.37], [0.08, 0.63, 2.15], [0.62, 0.15, 1.02], [0.71, 0.9, -0.23], [1.88, 0.67, -1.15], [0.52, 0.16, -1.54], [-0.39, 1.02, -2.86], [0.07, -0.06, -4.28], [-2.07, 0.36, -2.53], [0.19, -2.43, 5.58], [-1.22, -1.47, 6.03], [0.4, -0.92, 6.45], [-0.33, 1.64, 2.15], [1.03, -0.86, 1.02], [0.32, 1.91, -0.2], [2.62, -0.05, -0.85], [2.26, 1.53, -1.68], [0.36, -0.91, -1.45], [-0.51, 0.24, -5.16], [-0.12, -1.11, -4.07], [1.12, 0.08, -4.51], [-2.08, -0.73, -2.47], [-2.44, 0.77, -1.58], [-2.75, 0.68, -3.32]],
 "forces": [[-7.63, -5.5, -5.36], [2.08, 0.12, 4.44], [-0.65, 0.04, -2.03], [-3.65, 3.44, 8.86], [2.21, 1.66, -10.57], [-0.79, 0.55, 10.97], [18.96, 8.0, 4.1], [-15.47, -10.29, -6.35], [-0.36, 2.32, -4.41], [1.04, -4.4, -0.62], [-1.36, 0.9, 3.72], [0.27, 1.75, 0.18], [4.05, 1.4, 0.01], [1.65, 2.17, 1.91], [0.18, 0.52, -0.43], [1.64, -3.54, -0.2], [0.71, -1.56, -1.77], [-2.33, 0.91, -1.33], [-0.47, -2.37, 0.28], [-0.55, 1.1, -0.07], [1.4, 0.29, 1.48], [-0.64, 3.69, 0.22], [-1.51, 0.72, -0.66], [-0.51, -0.68, -0.64], [0.66, -0.7, -3.14], [1.08, -0.53, 1.4]],
 "work": [[1.46], [0.37], [0.04], [0.49], [0.55], [0.97], [1.4], [1.54], [0.41], [0.4], [-0.04], [-0.03], [0.31], [-0.23], [0.02], [0.05], [0.19], [0.12], [0.09], [0.01], [0.12], [0.39], [0.05], [0.06], [0.28], [0.1]]}

Sum of the work: 9.10 eV. Energy above the relaxed shape: 9.21 eV